Conformers (computed, isolated molecules, atoms numbered as in the SMILES, hydrogens last, machine-learned potential, ±0.4 kJ/mol)

CC[C@H]1C[C@H](CCOC=O)C[C@@H](Br)[C@@H]1B(O)O

conformer: shape, energy above the lowest (kJ/mol)
1: C1-C2-C3-C4 -66°; C4-C5-C6-C7 64°; C5-C6-C7-O8 176°; C6-C7-O8-C9 83°; C7-O8-C9-O10 1°; C2 on C3 equatorial; C6 on C5 axial; Br13 on C12 equatorial; B15 on C14 equatorial, 0.0
2: C1-C2-C3-C4 -66°; C4-C5-C6-C7 64°; C5-C6-C7-O8 175°; C6-C7-O8-C9 -180°; C7-O8-C9-O10 0°; C2 on C3 equatorial; C6 on C5 axial; Br13 on C12 equatorial; B15 on C14 equatorial, 1.4
3: C1-C2-C3-C4 58°; C4-C5-C6-C7 60°; C5-C6-C7-O8 177°; C6-C7-O8-C9 179°; C7-O8-C9-O10 0°, 17.1
4: C1-C2-C3-C4 177°; C4-C5-C6-C7 67°; C5-C6-C7-O8 62°; C6-C7-O8-C9 -177°; C7-O8-C9-O10 0°, 18.4

CC[C@H]1C[C@@H](CCOC=O)C[C@H](Br)[C@H]1B(O)O

1: C1-C2-C3-C4 66°; C4-C5-C6-C7 -60°; C5-C6-C7-O8 -54°; C6-C7-O8-C9 -81°; C7-O8-C9-O10 -1°; C2 on C3 equatorial; C6 on C5 equatorial; Br13 on C12 axial; B15 on C14 axial, 0.0
2: C1-C2-C3-C4 67°; C4-C5-C6-C7 -170°; C5-C6-C7-O8 -73°; C6-C7-O8-C9 -82°; C7-O8-C9-O10 0°; C2 on C3 equatorial; C6 on C5 equatorial; Br13 on C12 axial; B15 on C14 axial, 3.0
3: C1-C2-C3-C4 -50°; C4-C5-C6-C7 -67°; C5-C6-C7-O8 -175°; C6-C7-O8-C9 -84°; C7-O8-C9-O10 0°; C2 on C3 equatorial; C6 on C5 equatorial; Br13 on C12 axial; B15 on C14 axial, 7.2
4: C1-C2-C3-C4 177°; C4-C5-C6-C7 44°; C5-C6-C7-O8 58°; C6-C7-O8-C9 -127°; C7-O8-C9-O10 174°; C2 on C3 equatorial; C6 on C5 equatorial; Br13 on C12 axial; B15 on C14 axial, 8.0
5: C1-C2-C3-C4 -61°; C4-C5-C6-C7 58°; C5-C6-C7-O8 179°; C6-C7-O8-C9 -85°; C7-O8-C9-O10 -1°; C2 on C3 equatorial; C6 on C5 equatorial; Br13 on C12 axial; B15 on C14 axial, 10.5

CC[C@H]1C[C@@H](CCOC=O)C[C@H](Br)[C@@H]1B(O)O

1: C1-C2-C3-C4 61°; C4-C5-C6-C7 -67°; C5-C6-C7-O8 -179°; C6-C7-O8-C9 82°; C7-O8-C9-O10 0°; C2 on C3 equatorial; C6 on C5 equatorial; Br13 on C12 axial; B15 on C14 equatorial, 0.0
2: C1-C2-C3-C4 65°; C4-C5-C6-C7 -65°; C5-C6-C7-O8 -177°; C6-C7-O8-C9 82°; C7-O8-C9-O10 0°; C2 on C3 equatorial; C6 on C5 equatorial; Br13 on C12 axial; B15 on C14 equatorial, 9.6
3: C1-C2-C3-C4 66°; C4-C5-C6-C7 -174°; C5-C6-C7-O8 -77°; C6-C7-O8-C9 -83°; C7-O8-C9-O10 0°; C2 on C3 equatorial; C6 on C5 equatorial; Br13 on C12 axial; B15 on C14 equatorial, 10.8
4: C1-C2-C3-C4 64°; C4-C5-C6-C7 -66°; C5-C6-C7-O8 76°; C6-C7-O8-C9 82°; C7-O8-C9-O10 0°; C2 on C3 equatorial; C6 on C5 equatorial; Br13 on C12 axial; B15 on C14 equatorial, 16.0
5: C1-C2-C3-C4 -69°; C4-C5-C6-C7 -63°; C5-C6-C7-O8 -176°; C6-C7-O8-C9 -178°; C7-O8-C9-O10 0°; C2 on C3 equatorial; C6 on C5 equatorial; Br13 on C12 axial; B15 on C14 equatorial, 16.7

CC[C@H]1C[C@H](CN)[C@H]1C(=O)Oc1ccnnn1

1: C1-C2-C3-C4 75°; C4-C5-C6-N7 68°; C5-C6-N7-H29 60°; C5-C8-C9-O10 2°; C8-C9-O11-C12 -174°, 0.0
2: C1-C2-C3-C4 68°; C4-C5-C6-N7 70°; C5-C6-N7-H29 -175°; C5-C8-C9-O10 10°; C8-C9-O11-C12 -173°, 1.5
3: C1-C2-C3-C4 -45°; C4-C5-C6-N7 -160°; C5-C6-N7-H29 -58°; C5-C8-C9-O10 -5°; C8-C9-O11-C12 -179°, 1.8
4: C1-C2-C3-C4 74°; C4-C5-C6-N7 -52°; C5-C6-N7-H29 -161°; C5-C8-C9-O10 153°; C8-C9-O11-C12 -179°, 1.9
5: C1-C2-C3-C4 180°; C4-C5-C6-N7 74°; C5-C6-N7-H29 178°; C5-C8-C9-O10 23°; C8-C9-O11-C12 -175°, 3.4